# Geometry and vibrations of CP(C)CC(=O)/C=C\c1cccs1, C10H13OPS (calculated, isolated molecules, Å, at the energy minimum)

26
CP(C)CC(=O)/C=C\c1cccs1 C10H13OPS
C -4.5932 -0.3279 -0.7780
C -2.6597 -0.0224 0.4687
S -3.4902 -1.3716 -1.5435
C -0.9479 -1.6115 -0.6847
H 3.0417 1.2065 -2.0399
H 2.6732 -1.6009 0.9805
H 2.8849 -0.5305 -1.8067
O 0.0149 0.1235 1.5931
H 1.0411 -2.1479 -0.5455
C -4.0161 0.3262 0.2789
P 3.1909 0.6607 0.2975
H -4.5464 1.0311 0.8997
H -2.0222 0.3689 1.2413
C 2.2258 -0.6378 1.2264
C 2.5753 0.4405 -1.4209
H -1.0010 -2.3399 -1.4884
H 2.6551 2.9980 0.1629
C 2.2608 2.1719 0.7547
H 1.4926 0.5303 -1.5085
H 1.1891 2.0800 0.5810
H 2.3940 -0.4295 2.2825
C -2.2110 -0.9471 -0.4533
H -5.6048 -0.2451 -1.1377
H 2.4259 2.3986 1.8068
C 0.2797 -1.5037 -0.1247
C 0.7475 -0.6205 0.9579

Harmonic vibrations (cm^-1): 12, 22, 47, 90, 131, 163, 187, 194, 205, 216, 240, 252, 293, 339, 388, 484, 489, 556, 574, 607, 682, 700, 723, 726, 742, 750, 763, 792, 826, 840, 878, 880, 909, 926, 948, 957, 972, 1004, 1055, 1086, 1096, 1139, 1199, 1241, 1248, 1311, 1322, 1336, 1402, 1443, 1453, 1463, 1466, 1477, 1479, 1488, 1554, 1622, 1716, 3030, 3034, 3061, 3119, 3122, 3123, 3124, 3131, 3132, 3173, 3222, 3253, 3271
Zero-point energy: 128.5 kcal/mol
Entropy at 298.15 K (vibrations below 60 cm^-1 counted as 60): 500.0 J/(mol K)
Rotational constants (GHz): 1.445, 0.277, 0.263